## Geometry of CS[C@]12CC[C@H](SCBr)[C@H]([N+](=O)[O-])[C@H]1CCS2, C10H16BrNO2S3, calculated (isolated molecules, Å, at the energy minimum)

33
CS[C@]12CC[C@H](SCBr)[C@H]([N+](=O)[O-])[C@H]1CCS2
H 3.95 -2.78 1.44
C 0.14 -0.56 -0.81
H -0.50 1.45 2.57
H 0.17 -0.50 -2.99
Br -4.58 1.87 1.62
S 2.44 0.74 -0.43
S -2.38 -0.35 1.34
H 1.63 0.19 2.27
C 1.25 -0.47 0.26
H 2.82 0.11 -2.73
H -4.06 0.35 -0.26
O -2.54 1.55 -1.95
C -3.99 0.20 0.81
N -1.94 0.51 -1.68
H 3.96 -1.05 1.07
H 3.05 -1.66 2.47
H -4.69 -0.56 1.13
H -1.95 1.86 0.59
S 1.96 -2.16 0.37
C -0.77 0.66 -0.74
H 1.60 1.38 -2.58
C 1.95 0.44 -2.17
H 1.31 -1.62 -2.26
C -1.32 0.97 0.65
C -0.14 1.21 1.58
C 0.86 -0.64 -2.16
H -0.26 1.55 -1.10
C 0.76 -0.01 1.63
C 3.36 -1.87 1.45
H 0.23 -0.85 2.09
H -0.47 -1.45 -0.63
O -2.26 -0.60 -2.07
H 0.42 2.07 1.20

Rotational constants (GHz): 0.558, 0.157, 0.143